Calculated forces (±9 kJ/mol/nm), one bond to hydrogen stretched or pressed. Atoms in the order of the SMILES, hydrogens last

| molecule | bond | relaxed length (nm) | length (nm) | force on H, away from its neighbour (kJ/mol/nm) | energy above the relaxed shape (kJ/mol) |
| --- | --- | --- | --- | --- | --- |
| C=C[C@@H](CC)OC(=O)Cc1ccc(Cl)cc1 | C4–H21 | 0.1092 | 0.1419 | -4215 | 93.5 |
| C=C/C=C(/CCl)C(=O)OC | C10–H19 | 0.1086 | 0.0955 | 6265 | 36.0 |
| O=[N+]([O-])c1ccc(C/N=C\CO)cc1 | C10–H19 | 0.1089 | 0.1198 | -2553 | 15.5 |
| C=C/C=C(\Oc1ccccc1)C(=O)C(N)=O | N15–H26 | 0.1005 | 0.1306 | -5616 | 114.5 |
| COC/C=C/[C@@H]1C[C@@H]1C(F)F | C6–H19 | 0.1082 | 0.1407 | -4411 | 97.7 |
| N[C@@H](C(=O)NCOc1ccccc1)c1ccco1 | C9–H25 | 0.1081 | 0.1405 | -4640 | 101.3 |